## Conformers, computed (gas phase, atoms numbered as in the SMILES, hydrogens last, from a machine-learned potential, ±0.4 kJ/mol)

### CC[C@]1(NC)OC[C@@H](C(N)=O)N1C(F)F

conformer	shape	energy above the lowest (kJ/mol)
1	C1-C2-C3-N4 57°; C2-C3-N4-C5 52°; C7-C8-C9-N10 148°; C8-C9-N10-H28 -177°; C8-N12-C13-F14 50°	0.00
2	C1-C2-C3-N4 -46°; C2-C3-N4-C5 -59°; C7-C8-C9-N10 85°; C8-C9-N10-H28 25°; C8-N12-C13-F14 -52°	0.50
3	C1-C2-C3-N4 -176°; C2-C3-N4-C5 -64°; C7-C8-C9-N10 -142°; C8-C9-N10-H28 -169°; C8-N12-C13-F14 69°	2.77
4	C1-C2-C3-N4 64°; C2-C3-N4-C5 -176°; C7-C8-C9-N10 85°; C8-C9-N10-H28 175°; C8-N12-C13-F14 58°	7.64
5	C1-C2-C3-N4 170°; C2-C3-N4-C5 -68°; C7-C8-C9-N10 92°; C8-C9-N10-H28 21°; C8-N12-C13-F14 36°	9.63

### C[C@H](OB(O)c1ccccc1)c1cnc2ncnnc2c1

conformer	shape	energy above the lowest (kJ/mol)
1	C1-C2-O3-B4 148°; C2-O3-B4-O5 -3°; O3-B4-O5-H26 179°; O3-B4-C6-C7 174°; C1-C2-C12-C13 -76°	0.00
2	C1-C2-O3-B4 87°; C2-O3-B4-O5 -1°; O3-B4-O5-H26 177°; O3-B4-C6-C7 -7°; C1-C2-C12-C13 79°	0.72
3	C1-C2-O3-B4 159°; C2-O3-B4-O5 4°; O3-B4-O5-H26 5°; O3-B4-C6-C7 -179°; C1-C2-C12-C13 -74°	9.67
4	C1-C2-O3-B4 166°; C2-O3-B4-O5 3°; O3-B4-O5-H26 6°; O3-B4-C6-C7 -178°; C1-C2-C12-C13 78°	9.69
5	C1-C2-O3-B4 121°; C2-O3-B4-O5 -3°; O3-B4-O5-H26 0°; O3-B4-C6-C7 178°; C1-C2-C12-C13 72°	14.62

### O[C@]1(C(F)(F)F)CCC[C@H]1/N=N/c1nc(Cl)cc2ccnnc12

conformer	shape	energy above the lowest (kJ/mol)
1	H24-O1-C2-C3 -65°; O1-C2-C3-F4 174°; C9-C10-N11-N12 -139°; N11-N12-C13-N14 -89°; hydrogen bond O1-H···N22 2.19 Å	0.00
2	H24-O1-C2-C3 65°; O1-C2-C3-F4 -172°; C9-C10-N11-N12 12°; N11-N12-C13-N14 72°	5.29
3	H24-O1-C2-C3 65°; O1-C2-C3-F4 -56°; C9-C10-N11-N12 -113°; N11-N12-C13-N14 120°	5.49
4	H24-O1-C2-C3 64°; O1-C2-C3-F4 63°; C9-C10-N11-N12 -119°; N11-N12-C13-N14 -62°	8.08

### C/N=C(\CSC)SC

conformer	shape	energy above the lowest (kJ/mol)
1	N2-C3-C4-S5 -68°; C3-C4-S5-C6 -63°; N2-C3-S7-C8 0°	0.00
2	N2-C3-C4-S5 128°; C3-C4-S5-C6 -56°; N2-C3-S7-C8 6°	4.87
3	N2-C3-C4-S5 -116°; C3-C4-S5-C6 56°; N2-C3-S7-C8 -4°	5.20
4	N2-C3-C4-S5 83°; C3-C4-S5-C6 -177°; N2-C3-S7-C8 -2°	6.13

19
C/N=C(\CSC)SC conformer 1, 0.00 kJ/mol
C 0.6714 2.1910 0.5331
N -0.1639 1.3390 -0.2953
C -0.5815 0.2317 0.1623
C -0.3134 -0.3766 1.5203
S 1.4070 -0.8822 1.7587
C 1.5363 -2.1396 0.4772
S -1.5991 -0.8105 -0.8297
C -1.7107 0.1723 -2.3258
H 0.4717 3.2261 0.2670
H 1.7203 1.9813 0.3241
H 0.5148 2.0676 1.6067
H -0.9680 -1.2324 1.6852
H -0.5144 0.3530 2.3043
H 1.3847 -1.7108 -0.5102
H 0.8187 -2.9399 0.6452
H 2.5442 -2.5420 0.5439
H -0.7235 0.3162 -2.7541
H -2.3459 -0.3841 -3.0108
H -2.1488 1.1400 -2.1019

19
C/N=C(\CSC)SC conformer 2, 4.87 kJ/mol
C 2.1029 0.6320 0.2970
N 1.1812 -0.3566 -0.2480
C 0.0581 -0.5476 0.3147
C -0.4663 0.1495 1.5492
S -2.1101 0.8673 1.3336
C -1.7695 1.9130 -0.0903
S -1.0625 -1.7427 -0.3396
C -0.0201 -2.4656 -1.6112
H 2.4469 0.3557 1.2953
H 1.6570 1.6275 0.3510
H 2.9700 0.6862 -0.3548
H -0.5728 -0.5782 2.3541
H 0.2294 0.9189 1.8744
H -1.4692 1.3080 -0.9444
H -1.0002 2.6473 0.1410
H -2.6945 2.4317 -0.3294
H -0.6140 -3.2505 -2.0735
H 0.2518 -1.7150 -2.3467
H 0.8819 -2.8810 -1.1723

19
C/N=C(\CSC)SC conformer 3, 5.20 kJ/mol
C 0.0937 -0.6859 -1.9859
N -0.1801 -1.0163 -0.5930
C -0.6760 -0.1332 0.1751
C -1.0291 1.2905 -0.1851
S -0.0385 2.5121 0.7095
C 1.6071 1.9578 0.2384
S -1.0134 -0.5201 1.8606
C -0.5907 -2.2646 1.8697
H 0.5610 -1.5463 -2.4554
H -0.8230 -0.4588 -2.5336
H 0.7716 0.1645 -2.0837
H -0.9348 1.4481 -1.2566
H -2.0598 1.4953 0.1039
H 1.7449 0.9080 0.4933
H 1.7867 2.1138 -0.8234
H 2.3135 2.5552 0.8092
H -1.1817 -2.8016 1.1344
H 0.4640 -2.3976 1.6504
H -0.8153 -2.6208 2.8721

19
C/N=C(\CSC)SC conformer 4, 6.13 kJ/mol
C 2.0469 -0.2986 0.7073
N 1.3172 0.8426 0.1715
C 0.1852 0.6410 -0.3677
C -0.5233 -0.6843 -0.5189
S -1.4041 -1.0804 1.0150
C -2.0357 -2.6944 0.5306
S -0.7429 1.9736 -1.0387
C 0.3326 3.3511 -0.6350
H 2.6077 -0.7860 -0.0931
H 1.4025 -1.0362 1.1887
H 2.7649 0.0643 1.4375
H -1.2403 -0.6360 -1.3384
H 0.2023 -1.4705 -0.7292
H -1.2197 -3.3795 0.3098
H -2.6944 -2.6104 -0.3315
H -2.6032 -3.0798 1.3740
H -0.1634 4.2434 -1.0088
H 0.4688 3.4150 0.4404
H 1.2987 3.2251 -1.1134